# Isomers of C8H11NOS2 (calculated, isolated molecules, 298.15 K, ±0.5 kcal/mol)

isomer: ΔH relative to the lowest isomer listed (kcal/mol)
NCCC(=S)OCc1cccs1: 6.7
CC(C)(C)c1c(S)nsc1C=O: 0.0